# Geometry and vibrations of COC(=O)[C@H]1[C@H](NCSC)[C@@H](C(F)F)N[C@H]1C(F)F, C10H16F4N2O2S (calculated, gas phase, Å, at the energy minimum)

Harmonic vibrations (cm^-1): 26, 40, 49, 56, 64, 69, 80, 93, 114, 119, 138, 164, 169, 195, 208, 220, 248, 255, 312, 315, 344, 356, 399, 423, 436, 473, 513, 548, 568, 577, 633, 646, 650, 703, 748, 750, 797, 828, 883, 932, 958, 972, 996, 1028, 1050, 1057, 1070, 1102, 1115, 1121, 1129, 1135, 1150, 1164, 1183, 1184, 1196, 1212, 1227, 1249, 1269, 1286, 1307, 1317, 1334, 1340, 1346, 1360, 1381, 1388, 1392, 1414, 1428, 1451, 1462, 1478, 1479, 1487, 1489, 1497, 1505, 1520, 1778, 3036, 3041, 3048, 3059, 3066, 3071, 3079, 3096, 3100, 3118, 3126, 3145, 3151, 3184, 3536, 3576
Zero-point energy: 172.4 kcal/mol
Entropy at 298.15 K (vibrations below 60 cm^-1 counted as 60): 625.2 J/(mol K)
Rotational constants (GHz): 0.412, 0.283, 0.190

35
C10H16F4N2O2S
C 3.4236 -0.0957 -1.7857
O 1.9927 -0.1701 -1.7528
C 1.4493 0.2254 -0.6038
O 2.0794 0.6377 0.3408
C -0.0566 0.1597 -0.6546
C -0.7096 0.0986 0.7454
N -0.8893 -1.1938 1.3649
C 0.2832 -1.8768 1.8355
S 1.3927 -2.6474 0.6001
C 0.3107 -3.9818 0.0605
C -2.0689 0.7985 0.5573
C -2.2963 1.8710 1.6003
F -3.4709 2.5096 1.3372
F -2.4070 1.3169 2.8295
N -2.0485 1.3351 -0.7965
C -0.6879 1.4079 -1.2905
C 0.0376 2.6949 -0.9180
F 1.1557 2.8173 -1.6785
F -0.7623 3.7566 -1.2111
H 3.8439 -0.7310 -1.0105
H 3.7097 -0.4471 -2.7698
H 3.7469 0.9301 -1.6314
H -0.3522 -0.7047 -1.2472
H -0.0814 0.6832 1.4228
H -1.4884 -1.7936 0.8136
H -0.0203 -2.6679 2.5197
H 0.9115 -1.1706 2.3758
H 0.0635 -4.6400 0.8915
H -0.6022 -3.5980 -0.3926
H 0.8510 -4.5494 -0.6927
H -2.8842 0.0804 0.6753
H -1.5110 2.6285 1.6329
H -2.5786 2.1861 -0.9151
H -0.6711 1.3579 -2.3802
H 0.3351 2.7727 0.1282